A relaxed molecule: calculated positions (Å); atoms in the order of the SMILES, hydrogens last

22
C8H11ClO2
O 1.14 0.24 2.21
C 0.67 1.25 1.33
C 1.52 1.38 0.08
C 1.69 0.11 -0.75
C 0.46 -0.29 -1.56
Cl 0.90 -1.69 -2.62
C -0.73 -0.63 -0.76
C -2.04 -0.28 -0.87
C -2.72 -0.91 0.22
C -1.77 -1.59 0.91
O -0.55 -1.43 0.33
H 0.86 -0.60 1.85
H -0.38 1.08 1.09
H 0.72 2.18 1.89
H 2.52 1.70 0.39
H 1.11 2.18 -0.54
H 2.50 0.25 -1.46
H 1.97 -0.73 -0.11
H 0.18 0.51 -2.25
H -2.46 0.34 -1.64
H -3.77 -0.86 0.46
H -1.80 -2.20 1.79

SMILES: OCCC[C@@H](Cl)c1ccco1